**Enthalpies of homolysis of COCCC(=O)Cc1ccc(C(F)(F)F)cc1, computed (gas phase, 298.15 K, ±0.6 kcal/mol)**

| bond | radicals formed | enthalpy of homolysis (kcal/mol) |
| --- | --- | --- |
| C-C | COCC[C]=O + [CH2]c1ccc(C(F)(F)F)cc1 | 72.0 |
| C-C | [CH2]OC + [CH2]C(=O)Cc1ccc(C(F)(F)F)cc1 | 81.6 |
| C-O | [CH3] + [O]CCC(=O)Cc1ccc(C(F)(F)F)cc1 | 84.6 |
| C-H | COCCC(=O)[CH]c1ccc(C(F)(F)F)cc1 + [H] | 84.6 |
| C-C | [CH2]COC + O=[C]Cc1ccc(C(F)(F)F)cc1 | 85.6 |
| C-O | C[O] + [CH2]CC(=O)Cc1ccc(C(F)(F)F)cc1 | 86.0 |
| C-H | COC[CH]C(=O)Cc1ccc(C(F)(F)F)cc1 + [H] | 93.9 |
| C-H | CO[CH]CC(=O)Cc1ccc(C(F)(F)F)cc1 + [H] | 94.4 |
| C-H | [CH2]OCCC(=O)Cc1ccc(C(F)(F)F)cc1 + [H] | 96.8 |
| C-C | [CH2]C(=O)CCOC + FC(F)(F)c1cc[c]cc1 | 97.5 |
| C-C | COCCC(=O)Cc1cc[c]cc1 + F[C](F)F | 110.7 |
| C-H | COCCC(=O)Cc1[c]cc(C(F)(F)F)cc1 + [H] | 113.7 |
| C-H | COCCC(=O)Cc1c[c]c(C(F)(F)F)cc1 + [H] | 114.1 |
| C-F | COCCC(=O)Cc1ccc([C](F)F)cc1 + [F] | 119.2 |